Enthalpies of isomers of C5H3ClO2, computed (isolated molecules, 298.15 K, ±0.4 kcal/mol)

isomer: enthalpy above the lowest of these (kcal/mol)
- C#CC(=O)C(=O)CCl: 37.3
- CC#CC(=O)C(=O)Cl: 25.5
- O=Cc1cocc1Cl: 5.7
- O=Cc1ccc(Cl)o1: 3.0
- O=c1ccoc(Cl)c1: 0.0